Proton affinities, computed (isolated molecules, 298.15 K, from a machine-learned potential, ±2 kJ/mol):

N#CCC1=CCCC1c1ccncc1

| ion formed | atom | proton affinity (kJ/mol) |
| --- | --- | --- |
| N#CCC1=CCCC1c1cc[nH+]cc1 | N | 962 |
| [NH+]#CCC1=CCCC1c1ccncc1 | N | 817 |

N#CCC1CCC=C1N

| ion formed | atom | proton affinity (kJ/mol) |
| --- | --- | --- |
| N#CCC1CCC=C1[NH3+] | N | 894 |
| [NH+]#CCC1CCC=C1N | N | 815 |

N#CCC1CCC=C1c1ccc(C#N)cc1

| ion formed | atom | proton affinity (kJ/mol) |
| --- | --- | --- |
| N#CCC1CCC=C1c1ccc(C#[NH+])cc1 | N | 835 |
| N#Cc1ccc(C2=CCCC2CC#[NH+])cc1 | N | 801 |

N#Cc1ccc(C2=CCCC2C2CCC2)cc1

| ion formed | atom | proton affinity (kJ/mol) |
| --- | --- | --- |
| [NH+]#Cc1ccc(C2=CCCC2C2CCC2)cc1 | N | 837 |

N#Cc1ccc(C2CCC=C2c2ccco2)cc1

| ion formed | atom | proton affinity (kJ/mol) |
| --- | --- | --- |
| [NH+]#Cc1ccc(C2CCC=C2c2ccco2)cc1 | N | 831 |

NC(=O)C1C=CCC1

| ion formed | atom | proton affinity (kJ/mol) |
| --- | --- | --- |
| NC(=[OH+])C1C=CCC1 | O | 900 |

NC1=CCCC1

| ion formed | atom | proton affinity (kJ/mol) |
| --- | --- | --- |
| [NH3+]C1=CCCC1 | N | 886 |

NC1CCC=C1c1cccs1

| ion formed | atom | proton affinity (kJ/mol) |
| --- | --- | --- |
| [NH3+]C1CCC=C1c1cccs1 | N | 940 |

NCC1=CCCC1

| ion formed | atom | proton affinity (kJ/mol) |
| --- | --- | --- |
| [NH3+]CC1=CCCC1 | N | 924 |

NCC1C=CCC1

| ion formed | atom | proton affinity (kJ/mol) |
| --- | --- | --- |
| [NH3+]CC1C=CCC1 | N | 934 |

NCC1CCC=C1CC(=O)O

| ion formed | atom | proton affinity (kJ/mol) |
| --- | --- | --- |
| [NH3+]CC1CCC=C1CC(=O)O | N | 978 |

NCC1CCC=C1c1cccs1

| ion formed | atom | proton affinity (kJ/mol) |
| --- | --- | --- |
| [NH3+]CC1CCC=C1c1cccs1 | N | 946 |